Computed conformers of O=C[C@H](O)C(=O)Cc1ccco1 (gas phase, atoms numbered as in the SMILES, hydrogens last, from a machine-learned potential, ±0.4 kJ/mol):

conformer: shape, energy above the lowest (kJ/mol)
- 1: O1-C2-C3-O4 -1°; C2-C3-O4-H15 -3°; C2-C3-C5-O6 -81°; C3-C5-C7-C8 -58°; C5-C7-C8-C9 124°; hydrogen bond O4-H···O1 2.04 Å, 0.0
- 2: O1-C2-C3-O4 -2°; C2-C3-O4-H15 -3°; C2-C3-C5-O6 -85°; C3-C5-C7-C8 -64°; C5-C7-C8-C9 -70°; hydrogen bond O4-H···O1 2.04 Å, 0.9
- 3: O1-C2-C3-O4 -180°; C2-C3-O4-H15 -117°; C2-C3-C5-O6 115°; C3-C5-C7-C8 -50°; C5-C7-C8-C9 109°; hydrogen bond O4-H···O6 1.99 Å, 1.9